Conformers, calculated (isolated molecules, atoms numbered as in the SMILES, hydrogens last, from a machine-learned potential, ±0.1 kcal/mol):

c1ccc(Cc2ccc(C3CC3)o2)cc1

| conformer | shape | relative energy (kcal/mol) |
| --- | --- | --- |
| 1 | C3-C4-C5-C6 -85°; C4-C5-C6-C7 -1°; C8-C9-C10-C11 -142° | 0.00 |
| 2 | C3-C4-C5-C6 -75°; C4-C5-C6-C7 -111°; C8-C9-C10-C11 143° | 0.35 |
| 3 | C3-C4-C5-C6 81°; C4-C5-C6-C7 -1°; C8-C9-C10-C11 89° | 0.42 |
| 4 | C3-C4-C5-C6 -92°; C4-C5-C6-C7 -110°; C8-C9-C10-C11 28° | 0.87 |
| 5 | C3-C4-C5-C6 -95°; C4-C5-C6-C7 1°; C8-C9-C10-C11 -36° | 1.34 |

Brc1cccc(/N=C/[C@H]2CCCO2)c1

| conformer | shape | relative energy (kcal/mol) |
| --- | --- | --- |
| 1 | C5-C6-N7-C8 -135°; N7-C8-C9-C10 26° | 0.00 |
| 2 | C5-C6-N7-C8 -48°; N7-C8-C9-C10 106° | 0.08 |
| 3 | C5-C6-N7-C8 47°; N7-C8-C9-C10 108° | 0.22 |
| 4 | C5-C6-N7-C8 -137°; N7-C8-C9-C10 16° | 0.43 |
| 5 | C5-C6-N7-C8 46°; N7-C8-C9-C10 15° | 0.63 |